Computed conformers (isolated molecules, atoms numbered as in the SMILES, hydrogens last, from a machine-learned potential, ±0.004 eV)

FC(F)(F)O[C@H]1CCC[C@@H]2NCC[C@H]21

conformer: shape, energy above the lowest (eV)
1: F1-C2-O5-C6 -177°; C2-O5-C6-C7 106°; O5 on C6 axial; N11 on C10 equatorial; C13 on C14 equatorial, 0.000
2: F1-C2-O5-C6 -56°; C2-O5-C6-C7 106°; O5 on C6 axial; N11 on C10 equatorial; C13 on C14 equatorial, 0.017
3: F1-C2-O5-C6 -79°; C2-O5-C6-C7 68°; O5 on C6 axial; N11 on C10 equatorial; C13 on C14 equatorial, 0.040
4: F1-C2-O5-C6 -57°; C2-O5-C6-C7 106°, 0.251
5: F1-C2-O5-C6 -55°; C2-O5-C6-C7 102°, 0.271

O=CN(CBr)CCO

1: O1-C2-N3-C4 178°; C2-N3-C4-Br5 -97°; C2-N3-C6-C7 -92°; N3-C6-C7-O8 -63°; C6-C7-O8-H16 173°, 0.000
2: O1-C2-N3-C4 174°; C2-N3-C4-Br5 -98°; C2-N3-C6-C7 62°; N3-C6-C7-O8 -93°; C6-C7-O8-H16 51°; hydrogen bond O8-H···O1 1.93 Å, 0.026
3: O1-C2-N3-C4 176°; C2-N3-C4-Br5 -96°; C2-N3-C6-C7 -108°; N3-C6-C7-O8 -65°; C6-C7-O8-H16 -78°, 0.039
4: O1-C2-N3-C4 175°; C2-N3-C4-Br5 -80°; C2-N3-C6-C7 94°; N3-C6-C7-O8 77°; C6-C7-O8-H16 -82°, 0.042
5: O1-C2-N3-C4 0°; C2-N3-C4-Br5 -84°; C2-N3-C6-C7 109°; N3-C6-C7-O8 75°; C6-C7-O8-H16 -87°, 0.046

CNc1ccc(P(C)C)cc1

1: C1-N2-C3-C4 165°; C5-C6-P7-C8 -50°, 0.000
2: C1-N2-C3-C4 -18°; C5-C6-P7-C8 -52°, 0.006

O/C=C\C=C\CCO

1: H9-O1-C2-C3 0°; C2-C3-C4-C5 -179°; C4-C5-C6-C7 108°; C5-C6-C7-O8 -63°; C6-C7-O8-H18 52°, 0.000
2: H9-O1-C2-C3 -180°; C2-C3-C4-C5 179°; C4-C5-C6-C7 -108°; C5-C6-C7-O8 63°; C6-C7-O8-H18 -47°, 0.011
3: H9-O1-C2-C3 0°; C2-C3-C4-C5 180°; C4-C5-C6-C7 -121°; C5-C6-C7-O8 -64°; C6-C7-O8-H18 177°, 0.060
4: H9-O1-C2-C3 -1°; C2-C3-C4-C5 179°; C4-C5-C6-C7 -116°; C5-C6-C7-O8 -177°; C6-C7-O8-H18 -180°, 0.063
5: H9-O1-C2-C3 1°; C2-C3-C4-C5 -179°; C4-C5-C6-C7 -14°; C5-C6-C7-O8 -65°; C6-C7-O8-H18 44°, 0.071

N#C[C@](N)(Br)Cc1ccc(F)cc1

1: C2-C3-N4-H14 180°; C2-C3-C6-C7 -176°; C3-C6-C7-C8 -94°, 0.000
2: C2-C3-N4-H14 -56°; C2-C3-C6-C7 56°; C3-C6-C7-C8 -82°, 0.044
3: C2-C3-N4-H14 -176°; C2-C3-C6-C7 -60°; C3-C6-C7-C8 -89°, 0.055
4: C2-C3-N4-H14 -52°; C2-C3-C6-C7 -67°; C3-C6-C7-C8 85°, 0.105
5: C2-C3-N4-H14 65°; C2-C3-C6-C7 55°; C3-C6-C7-C8 -83°, 0.167

CO/C(C[S@](C)=O)=N/Cc1ccco1

1: C1-O2-C3-C4 179°; O2-C3-C4-S5 -96°; C3-C4-S5-C6 49°; C3-N8-C9-C10 95°; N8-C9-C10-C11 109°, 0.000
2: C1-O2-C3-C4 -178°; O2-C3-C4-S5 86°; C3-C4-S5-C6 -178°; C3-N8-C9-C10 -94°; N8-C9-C10-C11 -110°, 0.037
3: C1-O2-C3-C4 179°; O2-C3-C4-S5 -96°; C3-C4-S5-C6 44°; C3-N8-C9-C10 77°; N8-C9-C10-C11 -124°, 0.039
4: C1-O2-C3-C4 179°; O2-C3-C4-S5 -52°; C3-C4-S5-C6 -55°; C3-N8-C9-C10 -77°; N8-C9-C10-C11 129°, 0.053
5: C1-O2-C3-C4 179°; O2-C3-C4-S5 -99°; C3-C4-S5-C6 49°; C3-N8-C9-C10 126°; N8-C9-C10-C11 -113°, 0.071